Isomers of C9H13N3O3, computed (gas phase, 298.15 K, ±0.2 kcal/mol):

isomer                               ΔH relative to the lowest isomer listed (kcal/mol)
CO[C@@H]1CCC[C@@H]1C(=O)Oc1nc[nH]n1  0.4
CO[C@@H]1CCC[C@H]1C(=O)Oc1nc[nH]n1   0.0